## Bond dissociation enthalpies, computed (isolated molecules, 298.15 K, some bonds left out, machine-learned potential, ±0.4 kcal/mol)

### O=C(O)PCC(F)F

bond	radicals formed	bond dissociation enthalpy (kcal/mol)
C-O	O=[C]PCC(F)F + [OH]	103.2
C-P	O=[C]O + FC(F)C[PH]	72.8
C-P	O=C(O)[PH] + [CH2]C(F)F	76.4
C-C	[CH2]PC(=O)O + F[CH]F	92.1
C-F	O=C(O)PC[CH]F + [F]	119.6
P-H	O=C(O)[P]CC(F)F + [H]	82.0
C-H	O=C(O)P[CH]C(F)F + [H]	99.9
C-H	O=C(O)PC[C](F)F + [H]	101.2

### O=C(O)PCCF

bond	radicals formed	bond dissociation enthalpy (kcal/mol)
C-O	O=[C]PCCF + [OH]	102.8
C-P	O=[C]O + FCC[PH]	72.4
C-P	O=C(O)[PH] + [CH2]CF	75.3
C-C	[CH2]PC(=O)O + [CH2]F	88.6
C-F	[CH2]CPC(=O)O + [F]	111.3
P-H	O=C(O)[P]CCF + [H]	81.9
C-H	O=C(O)P[CH]CF + [H]	97.9
C-H	O=C(O)PC[CH]F + [H]	98.2